**Computed bond strengths of FC(F)(F)C1C=C1 (isolated molecules, 298.15 K, ±0.019 eV)**

| bond | radicals formed | bond dissociation enthalpy (eV) |
| --- | --- | --- |
| C-F | [F] + F[C](F)C1C=C1 | 5.488 |
| C-C | F[C](F)F + [CH]1C=C1 | 4.434 |
| C-H | FC(F)(F)[C]1C=C1 + [H] | 4.429 |
| C-H | FC(F)(F)C1[C]=C1 + [H] | 4.875 |